Conformers (computed, gas phase, atoms numbered as in the SMILES, hydrogens last, ±0.1 kcal/mol):

O=Cc1cccc(S(=O)(=O)NCO)c1

conformer: shape | energy above the lowest (kcal/mol)
- 1: O1-C2-C3-C4 -2°; C6-C7-S8-O9 -141°; C7-S8-N11-C12 -90°; S8-N11-C12-O13 -73°; N11-C12-O13-H22 64°; hydrogen bond O13-H···O10 2.18 Å | 0.00
- 2: O1-C2-C3-C4 1°; C6-C7-S8-O9 42°; C7-S8-N11-C12 -90°; S8-N11-C12-O13 -73°; N11-C12-O13-H22 64°; hydrogen bond O13-H···O10 2.18 Å | 0.04
- 3: O1-C2-C3-C4 -1°; C6-C7-S8-O9 -168°; C7-S8-N11-C12 89°; S8-N11-C12-O13 73°; N11-C12-O13-H22 -64°; hydrogen bond O13-H···O9 2.17 Å | 0.05
- 4: O1-C2-C3-C4 -179°; C6-C7-S8-O9 -168°; C7-S8-N11-C12 90°; S8-N11-C12-O13 73°; N11-C12-O13-H22 -65°; hydrogen bond O13-H···O9 2.18 Å | 0.34
- 5: O1-C2-C3-C4 0°; C6-C7-S8-O9 -63°; C7-S8-N11-C12 -120°; S8-N11-C12-O13 71°; N11-C12-O13-H22 -78°; hydrogen bond O13-H···O9 2.27 Å | 2.91

C[C@H](CC1CCC1)OC(=O)C[Si](C)(C)C

- 1: C1-C2-C3-C4 180°; C2-C3-C4-C5 -179°; C1-C2-O8-C9 -81°; C2-O8-C9-O10 1°; O8-C9-C11-Si12 -71° | 0.00
- 2: C1-C2-C3-C4 65°; C2-C3-C4-C5 168°; C1-C2-O8-C9 -80°; C2-O8-C9-O10 -1°; O8-C9-C11-Si12 -79° | 0.43
- 3: C1-C2-C3-C4 -54°; C2-C3-C4-C5 -68°; C1-C2-O8-C9 -81°; C2-O8-C9-O10 0°; O8-C9-C11-Si12 -92° | 0.46
- 4: C1-C2-C3-C4 67°; C2-C3-C4-C5 167°; C1-C2-O8-C9 -83°; C2-O8-C9-O10 0°; O8-C9-C11-Si12 86° | 0.47
- 5: C1-C2-C3-C4 175°; C2-C3-C4-C5 -172°; C1-C2-O8-C9 -85°; C2-O8-C9-O10 -1°; O8-C9-C11-Si12 -100° | 0.55

OB(O)/C=C/[C@H]1OCN(C(F)(F)F)C[C@H]1F

- 1: H17-O1-B2-O3 179°; O1-B2-O3-H18 -1°; O1-B2-C4-C5 178°; C4-C5-C6-O7 132°; C8-N9-C10-F11 -58°; C5 on C6 equatorial; C10 on N9 axial; F16 on C15 axial | 0.00
- 2: H17-O1-B2-O3 -176°; O1-B2-O3-H18 -179°; O1-B2-C4-C5 18°; C4-C5-C6-O7 129°; C8-N9-C10-F11 -177°; C5 on C6 equatorial; C10 on N9 axial; F16 on C15 axial | 2.08
- 3: H17-O1-B2-O3 179°; O1-B2-O3-H18 178°; O1-B2-C4-C5 169°; C4-C5-C6-O7 -1°; C8-N9-C10-F11 61°; C5 on C6 equatorial; C10 on N9 axial; F16 on C15 axial | 2.22
- 4: H17-O1-B2-O3 0°; O1-B2-O3-H18 0°; O1-B2-C4-C5 1°; C4-C5-C6-O7 131°; C8-N9-C10-F11 56°; C5 on C6 equatorial; C10 on N9 equatorial; F16 on C15 axial | 2.50
- 5: H17-O1-B2-O3 0°; O1-B2-O3-H18 1°; O1-B2-C4-C5 -1°; C4-C5-C6-O7 -1°; C8-N9-C10-F11 175°; C5 on C6 equatorial; C10 on N9 equatorial; F16 on C15 axial | 2.61

OB(O)/C=C/[C@H]1OCN(C(F)(F)F)C[C@@H]1F

- 1: H17-O1-B2-O3 -179°; O1-B2-O3-H18 0°; O1-B2-C4-C5 3°; C4-C5-C6-O7 137°; C8-N9-C10-F11 -49°; C5 on C6 equatorial; C10 on N9 axial; F16 on C15 equatorial | 0.00
- 2: H17-O1-B2-O3 -180°; O1-B2-O3-H18 0°; O1-B2-C4-C5 -179°; C4-C5-C6-O7 140°; C8-N9-C10-F11 176°; C5 on C6 equatorial; C10 on N9 equatorial; F16 on C15 equatorial | 1.08
- 3: H17-O1-B2-O3 0°; O1-B2-O3-H18 -1°; O1-B2-C4-C5 179°; C4-C5-C6-O7 0°; C8-N9-C10-F11 72°; C5 on C6 equatorial; C10 on N9 axial; F16 on C15 equatorial | 1.51
- 4: H17-O1-B2-O3 -1°; O1-B2-O3-H18 -1°; O1-B2-C4-C5 -1°; C4-C5-C6-O7 136°; C8-N9-C10-F11 -49°; C5 on C6 equatorial; C10 on N9 axial; F16 on C15 equatorial | 2.11
- 5: H17-O1-B2-O3 -178°; O1-B2-O3-H18 -175°; O1-B2-C4-C5 -156°; C4-C5-C6-O7 141°; C8-N9-C10-F11 71°; C5 on C6 equatorial; C10 on N9 axial; F16 on C15 equatorial | 2.20

OB(O)/C=C\[C@H]1OCN(C(F)(F)F)C[C@H]1F

- 1: H17-O1-B2-O3 2°; O1-B2-O3-H18 0°; O1-B2-C4-C5 8°; C4-C5-C6-O7 152°; C8-N9-C10-F11 -177°; C5 on C6 equatorial; C10 on N9 axial; F16 on C15 axial | 0.00
- 2: H17-O1-B2-O3 2°; O1-B2-O3-H18 1°; O1-B2-C4-C5 7°; C4-C5-C6-O7 152°; C8-N9-C10-F11 175°; C5 on C6 equatorial; C10 on N9 equatorial; F16 on C15 axial | 0.49

OB(O)/C=C\[C@H]1OCN(C(F)(F)F)C[C@@H]1F

- 1: H17-O1-B2-O3 0°; O1-B2-O3-H18 -176°; O1-B2-C4-C5 -161°; C4-C5-C6-O7 -48°; C8-N9-C10-F11 55°; C5 on C6 equatorial; C10 on N9 equatorial; F16 on C15 equatorial; hydrogen bond O3-H···O7 1.81 Å | 0.00
- 2: H17-O1-B2-O3 2°; O1-B2-O3-H18 -179°; O1-B2-C4-C5 7°; C4-C5-C6-O7 157°; C8-N9-C10-F11 -176°; C5 on C6 axial; C10 on N9 equatorial; F16 on C15 axial | 3.57
- 3: H17-O1-B2-O3 -7°; O1-B2-O3-H18 3°; O1-B2-C4-C5 -69°; C4-C5-C6-O7 -29°; C8-N9-C10-F11 -64°; C5 on C6 equatorial; C10 on N9 equatorial; F16 on C15 equatorial | 5.52
- 4: H17-O1-B2-O3 1°; O1-B2-O3-H18 -1°; O1-B2-C4-C5 4°; C4-C5-C6-O7 158°; C8-N9-C10-F11 178°; C5 on C6 axial; C10 on N9 axial; F16 on C15 axial | 5.58
- 5: H17-O1-B2-O3 0°; O1-B2-O3-H18 2°; O1-B2-C4-C5 -171°; C4-C5-C6-O7 153°; C8-N9-C10-F11 -64° | 7.82